# Acidities of C=C(C)C1COC(=O)C1 (computed, gas phase, 298.15 K, ±2 kJ/mol)

ion formed	atom	deprotonation enthalpy (kJ/mol)
C=C(C)C1[CH-]C(=O)OC1	C	1523.2